Calculated bond dissociation enthalpies (gas phase, 298.15 K, ±0.02 eV)

C=CC1C=CNC=C1

| bond | radicals formed | bond dissociation enthalpy (eV) |
| --- | --- | --- |
| C-H | C=CC1[C]=CNC=C1 + hydrogen atom, [H] | 4.915 |
| C-H | C=CC1C=[C]NC=C1 + hydrogen atom, [H] | 4.847 |
| C-H | [CH]=CC1C=CNC=C1 + hydrogen atom, [H] | 4.812 |
| C-H | C=[C]C1C=CNC=C1 + hydrogen atom, [H] | 4.698 |
| N-H | C=CC1C=C[N]C=C1 + hydrogen atom, [H] | 3.541 |
| C-C | vinyl radical, [CH]=C + [CH]1C=CNC=C1 | 3.124 |
| C-H | C=C[C]1C=CNC=C1 + hydrogen atom, [H] | 2.723 |

ClC1C=C(c2ccncc2)C1

| bond | radicals formed | bond dissociation enthalpy (eV) |
| --- | --- | --- |
| C-C | ClC1C=[C]C1 + [c]1ccncc1 | 5.208 |
| C-H | ClC1[C]=C(c2ccncc2)C1 + hydrogen atom, [H] | 4.931 |
| C-H | ClC1C=C(c2[c]cncc2)C1 + hydrogen atom, [H] | 4.925 |
| C-H | ClC1C=C(c2c[c]ncc2)C1 + hydrogen atom, [H] | 4.659 |
| C-H | ClC1[CH]C(c2ccncc2)=C1 + hydrogen atom, [H] | 4.015 |
| C-H | Cl[C]1C=C(c2ccncc2)C1 + hydrogen atom, [H] | 3.695 |
| C-Cl | chlorine atom, [Cl] + [CH]1C=C(c2ccncc2)C1 | 3.092 |

CCC1CC(=O)N(N(C)C)C1

| bond | radicals formed | bond dissociation enthalpy (eV) |
| --- | --- | --- |
| C-H | [CH2]CC1CC(=O)N(N(C)C)C1 + hydrogen atom, [H] | 4.397 |
| C-H | C[CH]C1CC(=O)N(N(C)C)C1 + hydrogen atom, [H] | 4.296 |
| C-H | CC[C]1CC(=O)N(N(C)C)C1 + hydrogen atom, [H] | 4.189 |
| C-H | [CH2]N(C)N1CC(CC)CC1=O + hydrogen atom, [H] | 4.135 |
| C-H | CCC1[CH]C(=O)N(N(C)C)C1 + hydrogen atom, [H] | 4.130 |
| C-H | CCC1[CH]N(N(C)C)C(=O)C1 + hydrogen atom, [H] | 4.075 |
| C-C | methyl radical, [CH3] + [CH2]C1CC(=O)N(N(C)C)C1 | 3.899 |
| C-C | ethyl radical, [CH2]C + CN(C)N1C[CH]CC1=O | 3.783 |
| N-N | CCC1C[N]C(=O)C1 + C[N]C | 3.018 |
| C-N | CCC1CC(=O)N([N]C)C1 + methyl radical, [CH3] | 2.909 |

O=CCC(O)=CC1CCC1

| bond | radicals formed | bond dissociation enthalpy (eV) |
| --- | --- | --- |
| C-H | O=CCC(O)=[C]C1CCC1 + hydrogen atom, [H] | 4.821 |
| C-O | O=CC[C]=CC1CCC1 + hydroxyl radical, [OH] | 4.795 |
| C-C | [CH]=C(O)CC=O + [CH]1CCC1 | 4.547 |
| C-H | O=CCC(O)=CC1C[CH]C1 + hydrogen atom, [H] | 4.395 |
| C-H | O=CCC(O)=CC1[CH]CC1 + hydrogen atom, [H] | 4.367 |
| C-C | [CH2]C=O + O[C]=CC1CCC1 | 4.129 |
| C-H | O=[C]CC(O)=CC1CCC1 + hydrogen atom, [H] | 3.896 |
| C-H | O=CCC(O)=C[C]1CCC1 + hydrogen atom, [H] | 3.665 |
| O-H | [O]C(=CC1CCC1)CC=O + hydrogen atom, [H] | 3.549 |
| C-H | O=C[CH]C(O)=CC1CCC1 + hydrogen atom, [H] | 3.190 |
| C-C | formyl radical, [CH]=O + [CH2]C(O)=CC1CCC1 | 3.046 |

CC(=O)C1CCCC1[N+](=O)[O-]

| bond | radicals formed | bond dissociation enthalpy (eV) |
| --- | --- | --- |
| C-H | CC(=O)C1CC[CH]C1[N+](=O)[O-] + hydrogen atom, [H] | 4.232 |
| C-H | CC(=O)C1C[CH]CC1[N+](=O)[O-] + hydrogen atom, [H] | 4.223 |
| C-H | CC(=O)C1[CH]CCC1[N+](=O)[O-] + hydrogen atom, [H] | 4.209 |
| C-H | [CH2]C(=O)C1CCCC1[N+](=O)[O-] + hydrogen atom, [H] | 4.190 |
| C-H | CC(=O)C1CCC[C]1[N+](=O)[O-] + hydrogen atom, [H] | 4.013 |
| C-H | CC(=O)[C]1CCCC1[N+](=O)[O-] + hydrogen atom, [H] | 3.859 |
| C-C | methyl radical, [CH3] + O=[C]C1CCCC1[N+](=O)[O-] | 3.722 |
| C-C | acetyl radical, C[C]=O + O=[N+]([O-])C1[CH]CCC1 | 3.479 |
| C-N | CC(=O)C1[CH]CCC1 + O=[N+][O-] | 2.630 |

CCOP(=O)(O)O

| bond | radicals formed | bond dissociation enthalpy (eV) |
| --- | --- | --- |
| O-P | CCO[P](=O)O + hydroxyl radical, [OH] | 5.357 |
| O-H | CCOP([O])(=O)O + hydrogen atom, [H] | 4.950 |
| O-P | CC[O] + O=[P](O)O | 4.907 |
| C-H | [CH2]COP(=O)(O)O + hydrogen atom, [H] | 4.470 |
| C-H | C[CH]OP(=O)(O)O + hydrogen atom, [H] | 4.263 |
| C-O | ethyl radical, [CH2]C + [O]P(=O)(O)O | 4.057 |
| C-C | methyl radical, [CH3] + [CH2]OP(=O)(O)O | 3.966 |